## Computed geometry and vibrations of CC(=O)c1cccc(NCCN)c1, C10H14N2O (isolated molecules, Å, at the energy minimum)

Harmonic vibrations (cm^-1): 39, 55, 64, 106, 153, 171, 179, 221, 243, 267, 279, 330, 418, 422, 473, 498, 520, 594, 602, 644, 670, 700, 748, 788, 822, 885, 888, 914, 934, 954, 983, 993, 1011, 1021, 1046, 1096, 1110, 1122, 1167, 1190, 1198, 1255, 1287, 1307, 1333, 1346, 1361, 1391, 1392, 1428, 1456, 1478, 1487, 1512, 1520, 1528, 1542, 1633, 1656, 1661, 1744, 2953, 3012, 3048, 3062, 3092, 3120, 3165, 3184, 3188, 3206, 3214, 3510, 3565, 3601
Zero-point energy: 603 kJ/mol
Entropy at 298.15 K (vibrations below 60 cm^-1 counted as 60): 474.9 J/(mol K)
Rotational constants (GHz): 1.678, 0.368, 0.308

27
C10H14N2O
H 2.37 -2.25 -1.19
H 4.41 0.33 2.20
H -3.97 -0.03 -2.78
H -4.39 -0.21 -0.42
H 3.56 -0.86 3.18
C -0.04 0.03 -0.46
H -1.54 -0.27 -2.82
N -4.03 0.68 -0.75
H 0.04 1.35 1.25
C 1.75 0.09 1.17
H -3.18 1.51 -2.44
H -4.82 1.30 -0.83
C 0.53 0.56 0.70
O 1.70 1.59 3.00
H -1.81 0.98 -0.21
H 3.38 -1.30 0.84
C 1.86 -1.46 -0.66
C 2.43 -0.93 0.49
C 2.30 0.71 2.42
H 0.21 -1.44 -2.02
C 0.63 -1.00 -1.13
C 3.63 0.20 2.95
C -3.37 0.52 -2.04
H -2.23 -1.23 -1.51
C -2.05 -0.20 -1.86
N -1.24 0.55 -0.92
H 3.88 0.77 3.84